**Conformers of CS(=O)(=O)[C@@H]1CNC[C@@H]2CCC[C@H](CCO)[C@@H]21 (computed, gas phase, atoms numbered as in the SMILES, hydrogens last, ±0.4 kJ/mol)**

conformer: shape | energy above the lowest (kJ/mol)
1: C1-S2-C5-C6 -65°; C12-C13-C14-C15 62°; C13-C14-C15-O16 61°; C14-C15-O16-H39 -70°; S2 on C5 axial; C10 on C9 axial; C13 on C17 equatorial; C8 on C9 equatorial; C14 on C13 equatorial; C5 on C17 axial; hydrogen bond N7-H···O4 2.26 Å | 0.0
2: C1-S2-C5-C6 -57°; C12-C13-C14-C15 38°; C13-C14-C15-O16 -76°; C14-C15-O16-H39 -19°; S2 on C5 axial; C10 on C9 axial; C13 on C17 equatorial; C8 on C9 equatorial; C14 on C13 equatorial; C5 on C17 axial; hydrogen bond O16-H···O3 2.23 Å | 3.5
3: C1-S2-C5-C6 -74°; C12-C13-C14-C15 51°; C13-C14-C15-O16 59°; C14-C15-O16-H39 -53°; S2 on C5 equatorial; C10 on C9 equatorial; C13 on C17 axial; C8 on C9 axial; C14 on C13 axial; C5 on C17 equatorial | 5.2
4: C1-S2-C5-C6 -180°; C12-C13-C14-C15 51°; C13-C14-C15-O16 51°; C14-C15-O16-H39 170°; S2 on C5 equatorial; C10 on C9 equatorial; C13 on C17 axial; C8 on C9 axial; C14 on C13 axial; C5 on C17 equatorial | 7.4
5: C1-S2-C5-C6 -42°; C12-C13-C14-C15 63°; C13-C14-C15-O16 57°; C14-C15-O16-H39 -180°; S2 on C5 axial; C10 on C9 axial; C13 on C17 equatorial; C8 on C9 equatorial; C14 on C13 equatorial; C5 on C17 axial | 11.3